Relaxed molecules, calculated positions (Å). Atoms in the order of the SMILES, hydrogens last

# C=CCCNC(=O)Cc1ccc(C(F)(F)F)cc1

32
C=CCCNC(=O)Cc1ccc(C(F)(F)F)cc1
C -2.256 0.913 0.133
C -1.837 2.057 0.677
C -0.969 3.057 -0.023
C 0.454 3.050 0.537
N 1.039 1.738 0.379
C 2.285 1.538 -0.105
O 3.061 2.437 -0.373
C 2.698 0.076 -0.284
C 1.575 -0.919 -0.262
C 1.188 -1.536 0.928
C 0.096 -2.393 0.965
C -0.620 -2.644 -0.199
C -1.837 -3.517 -0.150
F -1.737 -4.466 0.787
F -2.940 -2.805 0.140
F -2.067 -4.126 -1.316
C -0.242 -2.047 -1.398
C 0.849 -1.191 -1.423
H -2.014 0.663 -0.893
H -2.855 0.206 0.688
H -2.093 2.276 1.710
H -1.381 4.060 0.093
H -0.931 2.831 -1.089
H 0.441 3.335 1.593
H 1.090 3.756 0.009
H 0.441 0.942 0.530
H 3.241 0.034 -1.227
H 3.418 -0.139 0.507
H 1.746 -1.341 1.834
H -0.195 -2.867 1.891
H -0.795 -2.256 -2.302
H 1.142 -0.723 -2.354

Bonds of each atom but hydrogen, with their lengths:
C1: C2 1.334, H19 1.083, H20 1.080
C2: C1 1.334, C3 1.498, H21 1.087
C3: C2 1.498, C4 1.529, H22 1.091, H23 1.090
C4: C3 1.529, N5 1.445, H24 1.094, H25 1.087
N5: C4 1.445, C6 1.352, H26 1.007
C6: N5 1.352, O7 1.217, C8 1.530
O7: C6 1.217
C8: C6 1.530, C9 1.501, H27 1.089, H28 1.091
C9: C8 1.501, C10 1.395, C18 1.396
C10: C9 1.395, C11 1.389, H29 1.082
C11: C10 1.389, C12 1.389, H30 1.080
C12: C11 1.389, C13 1.499, C17 1.392
C13: C12 1.499, F14 1.337, F15 1.344, F16 1.335
F14: C13 1.337
F15: C13 1.344
F16: C13 1.335
C17: C12 1.392, C18 1.387, H31 1.080
C18: C9 1.396, C17 1.387, H32 1.082

Angles: C1–C2–C3 124°, C2–C3–C4 111°, C3–C4–N5 110°, C4–N5–C6 123°, N5–C6–O7 124°, N5–C6–C8 116°, O7–C6–C8 121°, C6–C8–C9 115°, C8–C9–C10 121°, C8–C9–C18 120°, C10–C9–C18 119°, C9–C10–C11 121°, C10–C11–C12 120°, C11–C12–C13 120°, C11–C12–C17 120°, C13–C12–C17 120°, C12–C13–F14 112°, C12–C13–F15 111°, C12–C13–F16 112°, F14–C13–F15 107°, F14–C13–F16 108°, F15–C13–F16 107°, C12–C17–C18 120°, C9–C18–C17 121°

# CC#C/C=C\Cc1ccc(N)cc1

26
CC#C/C=C\Cc1ccc(N)cc1
C -0.294 -2.483 4.050
C -0.586 -2.552 2.622
C -0.826 -2.604 1.438
C -1.149 -2.662 0.049
C -0.424 -2.078 -0.917
C 0.818 -1.276 -0.688
C 0.582 0.194 -0.950
C -0.323 0.911 -0.166
C -0.563 2.257 -0.395
C 0.097 2.929 -1.426
N -0.195 4.271 -1.700
C 0.997 2.220 -2.217
C 1.233 0.871 -1.976
H 0.144 -1.521 4.308
H 0.406 -3.264 4.340
H -1.204 -2.609 4.634
H -2.050 -3.201 -0.217
H -0.777 -2.156 -1.938
H 1.609 -1.630 -1.352
H 1.158 -1.424 0.338
H -0.849 0.403 0.634
H -1.275 2.792 0.221
H -0.523 4.788 -0.902
H 0.549 4.763 -2.165
H 1.510 2.722 -3.027
H 1.938 0.338 -2.601

Bonds of each atom but hydrogen, with their lengths:
C1: C2 1.459, H14 1.088, H15 1.088, H16 1.089
C2: C1 1.459, C3 1.209
C3: C2 1.209, C4 1.427
C4: C3 1.427, C5 1.342, H17 1.083
C5: C4 1.342, C6 1.496, H18 1.083
C6: C5 1.496, C7 1.512, H19 1.092, H20 1.091
C7: C6 1.512, C8 1.396, C13 1.391
C8: C7 1.396, C9 1.386, H21 1.084
C9: C8 1.386, C10 1.396, H22 1.083
C10: C9 1.396, N11 1.400, C12 1.392
N11: C10 1.400, H23 1.006, H24 1.006
C12: C10 1.392, C13 1.391, H25 1.082
C13: C7 1.391, C12 1.391, H26 1.082

Angles: C1–C2–C3 180°, C2–C3–C4 178°, C3–C4–C5 124°, C4–C5–C6 125°, C5–C6–C7 111°, C6–C7–C8 120°, C6–C7–C13 122°, C8–C7–C13 118°, C7–C8–C9 121°, C8–C9–C10 120°, C9–C10–N11 120°, C9–C10–C12 119°, N11–C10–C12 121°, C10–C12–C13 120°, C7–C13–C12 121°

# C=CO[C@H](/C=C/[S@](C)=O)CC(=O)O

25
C=CO[C@H](/C=C/[S@](C)=O)CC(=O)O
C 2.436 0.859 1.530
C 1.890 -0.354 1.579
O 1.022 -0.919 0.696
C 0.779 -0.225 -0.518
C -0.259 0.847 -0.381
C -0.942 1.093 0.730
S -2.115 2.422 0.740
C -3.546 1.398 1.113
O -2.267 2.884 -0.659
C 0.320 -1.282 -1.506
C 1.439 -2.232 -1.846
O 2.607 -1.954 -1.849
O 0.972 -3.448 -2.188
H 2.227 1.578 0.753
H 3.123 1.138 2.312
H 2.097 -1.045 2.382
H 1.719 0.204 -0.877
H -0.476 1.445 -1.262
H -0.776 0.575 1.667
H -3.663 0.671 0.312
H -3.396 0.907 2.073
H -4.405 2.062 1.160
H -0.005 -0.811 -2.436
H -0.527 -1.833 -1.101
H 1.744 -3.978 -2.423

Bonds of each atom but hydrogen, with their lengths:
C1: C2 1.331, H14 1.079, H15 1.078
C2: C1 1.331, O3 1.361, H16 1.079
O3: C2 1.361, C4 1.419
C4: O3 1.419, C5 1.498, C10 1.518, H17 1.094
C5: C4 1.498, C6 1.327, H18 1.087
C6: C5 1.327, S7 1.773, H19 1.083
S7: C6 1.773, C8 1.799, O9 1.481
C8: S7 1.799, H20 1.088, H21 1.089, H22 1.087
O9: S7 1.481
C10: C4 1.518, C11 1.507, H23 1.092, H24 1.089
C11: C10 1.507, O12 1.201, O13 1.347
O12: C11 1.201
O13: C11 1.347, H25 0.965

Angles: C1–C2–O3 128°, C2–O3–C4 117°, O3–C4–C5 113°, O3–C4–C10 106°, C5–C4–C10 110°, C4–C5–C6 124°, C5–C6–S7 119°, C6–S7–C8 96°, C6–S7–O9 107°, C8–S7–O9 107°, C4–C10–C11 111°, C10–C11–O12 125°, C10–C11–O13 112°, O12–C11–O13 123°